Heats of reaction (computed, isolated molecules, 298.15 K, ±0.02 eV)

| reaction | type | ΔH (eV) | ΔG (eV) |
| --- | --- | --- | --- |
| CC=NCCl + water, O -> CC=NCO + hydrogen chloride, Cl | exchange of chlorine for hydroxyl | 0.097 | 0.120 |
| CC=NCCl + hydrogen, [H][H] -> CCNCCl | hydrogenation of the C=N bond | -1.118 | -0.733 |
| COc1ncsc1C + nitric acid, O[N+](=O)[O-] -> COc1nc([N+](=O)[O-])sc1C + water, O | nitration of the aromatic ring with nitric acid | -1.092 | -1.037 |
| COc1ncsc1C + chlorine, ClCl -> COc1nc(Cl)sc1C + hydrogen chloride, Cl | chlorination of the aromatic ring | -1.163 | -1.145 |
| CSC=CO + hydrogen chloride, Cl -> CSCC(O)Cl | addition of hydrogen chloride to the C=C bond | -0.553 | -0.080 |
| CSC=CO + 1,3-butadiene, C=CC=C -> CSC1CC=CCC1O | Diels-Alder reaction with 1,3-butadiene | -1.586 | -0.943 |
| CCCC(Br)S(C)=O + ammonia, N -> CCCC(N)S(C)=O + hydrogen bromide, Br | exchange of bromine for amino | 0.067 | 0.094 |
| CCCC(Br)S(C)=O -> CCC=CS(C)=O + hydrogen bromide, Br | loss of hydrogen bromide | 0.701 | 0.247 |